Computed conformers (isolated molecules, atoms numbered as in the SMILES, hydrogens last, from a machine-learned potential, ±0.004 eV)

**CCC(=O)c1nc(S(N)(=O)=O)nnc1C(=O)O**

conformer: shape, relative energy (eV)
1: C1-C2-C3-O4 3°; C2-C3-C5-N6 -78°; N6-C7-S8-N9 -175°; C7-S8-N9-H23 69°; N13-C14-C15-O16 169°; hydrogen bond O17-H···N13 2.07 Å, 0.000
2: C1-C2-C3-O4 0°; C2-C3-C5-N6 26°; N6-C7-S8-N9 -179°; C7-S8-N9-H23 65°; N13-C14-C15-O16 -111°, 0.019
3: C1-C2-C3-O4 114°; C2-C3-C5-N6 -33°; N6-C7-S8-N9 180°; C7-S8-N9-H23 66°; N13-C14-C15-O16 117°, 0.042
4: C1-C2-C3-O4 131°; C2-C3-C5-N6 -70°; N6-C7-S8-N9 -57°; C7-S8-N9-H23 -120°; N13-C14-C15-O16 169°; hydrogen bond O17-H···N13 2.05 Å, 0.095

**CCC(=O)c1ncc(Br)c(C(F)(F)F)c1N(C)CF**

1: C1-C2-C3-O4 136°; C2-C3-C5-N6 -47°; C8-C10-C11-F12 -125°; C10-C15-N16-C17 -102°; C15-N16-C18-F19 78°, 0.000
2: C1-C2-C3-O4 -2°; C2-C3-C5-N6 33°; C8-C10-C11-F12 -2°; C10-C15-N16-C17 -110°; C15-N16-C18-F19 -128°, 0.061
3: C1-C2-C3-O4 -117°; C2-C3-C5-N6 37°; C8-C10-C11-F12 -118°; C10-C15-N16-C17 -115°; C15-N16-C18-F19 -133°, 0.082
4: C1-C2-C3-O4 2°; C2-C3-C5-N6 -30°; C8-C10-C11-F12 51°; C10-C15-N16-C17 96°; C15-N16-C18-F19 103°, 0.089

**CCC(=O)c1ncnc2c([C@H](N)C(=O)OC)cncc12**

1: C1-C2-C3-O4 2°; C2-C3-C5-N6 -27°; C9-C10-C11-N12 70°; C10-C11-N12-H28 179°; C10-C11-C13-O14 146°, 0.000
2: C1-C2-C3-O4 3°; C2-C3-C5-N6 -28°; C9-C10-C11-N12 -148°; C10-C11-N12-H28 -159°; C10-C11-C13-O14 147°, 0.055
3: C1-C2-C3-O4 0°; C2-C3-C5-N6 2°; C9-C10-C11-N12 176°; C10-C11-N12-H28 172°; C10-C11-C13-O14 -149°, 0.078
4: C1-C2-C3-O4 -2°; C2-C3-C5-N6 26°; C9-C10-C11-N12 68°; C10-C11-N12-H28 51°; C10-C11-C13-O14 -40°, 0.097

**CCC(=O)c1noc(C(=O)c2ncnc3cnncc23)n1**

1: C1-C2-C3-O4 2°; C2-C3-C5-N6 5°; O7-C8-C9-O10 -23°; C8-C9-C11-N12 -42°, 0.000
2: C1-C2-C3-O4 -99°; C2-C3-C5-N6 7°; O7-C8-C9-O10 24°; C8-C9-C11-N12 41°, 0.036
3: C1-C2-C3-O4 -96°; C2-C3-C5-N6 10°; O7-C8-C9-O10 -23°; C8-C9-C11-N12 -41°, 0.037
4: C1-C2-C3-O4 1°; C2-C3-C5-N6 -175°; O7-C8-C9-O10 -24°; C8-C9-C11-N12 -40°, 0.044